Isomers, calculated (isolated molecules, 298.15 K, from a machine-learned potential, ±0.3 kcal/mol):

C14H24N4O6:

{"isomer": "CO[C@@H]1C[C@@H](CO)[C@@]2(OC)[C@H](N1)[C@H]1C[C@](N)([N+](=O)[O-])[C@H]1[C@@H]2/C=N\\O", "delta_h_relative_to_the_lowest_isomer_listed_kcal_per_mol": 0.0}
{"isomer": "CO[C@@H]1C[C@H](CO)[C@@]2(OC)[C@H](/C=N\\O)[C@@H]3[C@H](C[C@@]3(N)[N+](=O)[O-])[C@H]2N1", "delta_h_relative_to_the_lowest_isomer_listed_kcal_per_mol": 20.8}
{"isomer": "CO[C@@H]1C[C@H](CO)[C@]2(OC)[C@@H](/C=N/O)[C@@H]3[C@H](C[C@@]3(N)[N+](=O)[O-])[C@@H]2N1", "delta_h_relative_to_the_lowest_isomer_listed_kcal_per_mol": 24.7}
{"isomer": "CO[C@@H]1C[C@@H](CO)[C@]2(OC)[C@H](/C=N\\O)[C@H]3[C@@H](C[C@@]3(N)[N+](=O)[O-])[C@@H]2N1", "delta_h_relative_to_the_lowest_isomer_listed_kcal_per_mol": 28.3}

C10H15BrN2O2S:

{"isomer": "O=[N+]([O-])[C@@H]1CC[C@@]23C[C@@H](Br)S[C@H]2CCN[C@@H]13", "delta_h_relative_to_the_lowest_isomer_listed_kcal_per_mol": 0.0}
{"isomer": "O=[N+]([O-])[C@@H]1CC[C@@]23C[C@@H](Br)S[C@@H]2CCN[C@H]13", "delta_h_relative_to_the_lowest_isomer_listed_kcal_per_mol": 0.1}
{"isomer": "O=[N+]([O-])[C@@H]1CC[C@@]23C[C@H](Br)S[C@@H]2CCN[C@H]13", "delta_h_relative_to_the_lowest_isomer_listed_kcal_per_mol": 0.3}
{"isomer": "O=[N+]([O-])[C@@H]1CC[C@@]23C[C@@H](Br)S[C@H]2CCN[C@H]13", "delta_h_relative_to_the_lowest_isomer_listed_kcal_per_mol": 21.7}

C8H16OSi:

{"isomer": "C[Si](C)(C)[C@@H]1CC[C@H]1C=O", "delta_h_relative_to_the_lowest_isomer_listed_kcal_per_mol": 0.0}
{"isomer": "C[Si](C)(C)[C@@H]1CC[C@@H]1C=O", "delta_h_relative_to_the_lowest_isomer_listed_kcal_per_mol": 0.6}